# Electron affinities of radicals, computed (gas phase, 298.15 K, ±3 kJ/mol)

radical	anion	electron affinity (kJ/mol)
O=C(Cc1ncno1)C1CC[N]CCCO1	O=C(Cc1ncno1)C1CC[N-]CCCO1	117.1
O=C(Cc1ncsn1)C1CCC[N]C1	O=C(Cc1ncsn1)C1CCC[N-]C1	128.3
O=C(Cc1nc[nH]n1)[C]1CCCCC1	O=C(Cc1nc[nH]n1)[C-]1CCCCC1	145.7
O=C(Cc1ncno1)[C]1CCNCCCO1	O=C(Cc1ncno1)[C-]1CCNCCCO1	170.6
O=C(Cc1ncsn1)[C]1CCCNC1	O=C(Cc1ncsn1)[C-]1CCCNC1	182.2
O=C(Cc1nc(F)c(CCO)cc1OC(F)(F)F)C1CCOC[N]1	O=C(Cc1nc(F)c(CCO)cc1OC(F)(F)F)C1CCOC[N-]1	187.2
O=C(Cc1nnc[nH]1)C1CC(O)[N]CCC1C(F)(F)F	O=C(Cc1nnc[nH]1)C1CC(O)[N-]CCC1C(F)(F)F	193.8
O=C([CH]c1nc[nH]n1)C1CCCCC1	O=C([CH-]c1nc[nH]n1)C1CCCCC1	197.9
O=C([CH]c1nccs1)NC1CCC2COCCC2C1	O=C([CH-]c1nccs1)NC1CCC2COCCC2C1	211.2
O=C([CH]c1ccn(C#Cc2ccccc2)n1)C1CCSCS1	O=C([CH-]c1ccn(C#Cc2ccccc2)n1)C1CCSCS1	240.9
O=C([CH]c1ncsn1)C1CCCNC1	O=C([CH-]c1ncsn1)C1CCCNC1	248.4
[O]CCc1cc(OC(F)(F)F)c(CC(=O)C2CCOCN2)nc1F	O=C(Cc1nc(F)c(CC[O-])cc1OC(F)(F)F)C1CCOCN1	266.5
O=C([CH]c1ccncn1)C12CCCCC1CC2	O=C([CH-]c1ccncn1)C12CCCCC1CC2	269.0
O=C([CH]c1cnccn1)c1cccnn1	O=C([CH-]c1cnccn1)c1cccnn1	272.9
O=C([CH]c1ncno1)C1CCNCCCO1	O=C([CH-]c1ncno1)C1CCNCCCO1	286.8
O=C([CH]c1nc(F)c(CCO)cc1OC(F)(F)F)C1CCOCN1	O=C([CH-]c1nc(F)c(CCO)cc1OC(F)(F)F)C1CCOCN1	287.0
O=C([CH]c1nnc[nH]1)C1CC(O)NCCC1C(F)(F)F	O=C([CH-]c1nnc[nH]1)C1CC(O)NCCC1C(F)(F)F	287.6
O=C([CH]c1cncnn1)Oc1ccccc1	O=C([CH-]c1cncnn1)Oc1ccccc1	289.1
O=C(Cc1nnc[nH]1)[C]1CC(O)NCCC1C(F)(F)F	O=C(Cc1nnc[nH]1)[C-]1CC(O)NCCC1C(F)(F)F	297.7
O=C([CH]c1nn[nH]n1)c1cnnnc1	O=C([CH-]c1nn[nH]n1)c1cnnnc1	316.2
O=C(Cc1nccs1)[N]C1CCC2COCCC2C1	O=C(Cc1nccs1)[N-]C1CCC2COCCC2C1	330.4
O=C(CC1=N[N]C=N1)C1CCCCC1	O=C(Cc1nc[n-]n1)C1CCCCC1	354.4
O=C(CC1=NN=C[N]1)C1CC(O)NCCC1C(F)(F)F	O=C(Cc1nnc[n-]1)C1CC(O)NCCC1C(F)(F)F	390.3
O=C(CC1=N[N]N=N1)c1cnnnc1	O=C(Cc1nn[n-]n1)c1cnnnc1	459.4